## Enthalpies of isomers, computed (gas phase, 298.15 K, ±1.2 kJ/mol)

### C9H15NS

| isomer | relative enthalpy (kJ/mol) |
| --- | --- |
| C1N[C@@H]2C[C@@H]3CC[C@@H]3C[C@@H]2S1 | 0.0 |
| C1N[C@@H]2C[C@@H]3CC[C@H]3C[C@H]2S1 | 24.7 |
| C1N[C@@H]2C[C@H]3CC[C@@H]3C[C@H]2S1 | 51.1 |
| C1N[C@@H]2C[C@@H]3CC[C@H]3C[C@@H]2S1 | 24.3 |

### C12H10N2O4

| isomer | relative enthalpy (kJ/mol) |
| --- | --- |
| N#CC[C@@H](O)/C=C/C(=O)c1ccc([N+](=O)[O-])cc1 | 1.3 |
| N#CC[C@@H](O)/C=C\C(=O)c1ccc([N+](=O)[O-])cc1 | 0.0 |

### C11H22F3N5O3SSi

| isomer | relative enthalpy (kJ/mol) |
| --- | --- |
| COc1nc([Si@@](CF)(CS(C)(=O)=O)[C@@H](NCC(F)F)N(C)C)n[nH]1 | 0.7 |
| COc1nc([Si@@](CF)(CS(C)(=O)=O)[C@H](NCC(F)F)N(C)C)n[nH]1 | 0.0 |